Calculated positions (bohr), relaxed molecules. Atoms in the order of the SMILES, hydrogens last

atom  x (bohr)  y (bohr)  z (bohr)
C1    0.589     6.931     -0.769
C2    0.295     4.525     0.730
O3    0.073     4.504     3.013
N4    0.258     2.357     -0.682
C5    -0.033    -0.044    0.320
C6    -0.347    -0.995    2.674
C7    -0.515    -3.687    2.317
C8    -0.293    -4.147    -0.188
C9    -0.306    -6.459    -1.762
O10   0.008     -1.894    -1.456
H11   1.990     8.107     0.159
H12   1.148     6.605     -2.720
H13   -1.205    7.938     -0.746
H14   0.468     2.462     -2.566
H15   -0.437    0.079     4.389
H16   -0.768    -5.094    3.761
H17   1.468     -6.671    -2.788
H18   -0.560    -8.101    -0.556
H19   -1.837    -6.417    -3.138

Bonds of each atom but hydrogen, with their lengths:
C1: C2 2.850, H11 2.051, H12 2.056, H13 2.057
C2: C1 2.850, O3 2.294, N4 2.588
O3: C2 2.294
N4: C2 2.588, C5 2.618, H14 1.899
C5: N4 2.618, C6 2.558, O10 2.565
C6: C5 2.558, C7 2.721, H15 2.026
C7: C6 2.721, C8 2.557, H16 2.032
C8: C7 2.557, C9 2.797, O10 2.603
C9: C8 2.797, H17 2.060, H18 2.053, H19 2.059
O10: C5 2.565, C8 2.603

Double bond: C2=O3
Aromatic bonds: C5:C6, C5:O10, C6:C7, C7:C8, C8:O10

SMILES: CC(=O)Nc1ccc(C)o1

---

atom  x (bohr)  y (bohr)  z (bohr)
C1    -2.054    4.557     -1.914
S2    0.552     2.490     -2.030
O3    0.200     0.925     -4.241
O4    2.836     3.938     -1.811
C5    0.318     0.432     0.655
C6    0.825     1.778     3.147
N7    -1.183    3.543     3.825
C8    2.216     -1.750    0.257
C9    0.986     -4.355    0.439
C10   -0.392    -5.151    -1.958
O11   -2.414    -3.524    -2.619
H12   -1.945    5.678     -0.206
H13   -1.894    5.702     -3.613
H14   -3.778    3.440     -1.965
H15   -1.611    -0.298    0.593
H16   1.124     0.299     4.567
H17   2.592     2.826     2.969
H18   -0.647    4.607     5.318
H19   -2.749    2.586     4.369
H20   3.158     -1.575    -1.568
H21   3.689     -1.563    1.683
H22   -0.326    -4.406    2.033
H23   2.445     -5.767    0.814
H24   0.964     -5.269    -3.513
H25   -1.201    -7.025    -1.691
H26   -1.711    -2.119    -3.544

Bonds of each atom but hydrogen, with their lengths:
C1: S2 3.328, H12 2.046, H13 2.055, H14 2.055
S2: C1 3.328, O3 2.732, O4 2.713, C5 3.391
O3: S2 2.732
O4: S2 2.713
C5: S2 3.391, C6 2.877, C8 2.919, H15 2.063
C6: C5 2.877, N7 2.758, H16 2.072, H17 2.062
N7: C6 2.758, H18 1.910, H19 1.914
C8: C5 2.919, C9 2.887, H20 2.061, H21 2.059
C9: C8 2.887, C10 2.877, H22 2.065, H23 2.065
C10: C9 2.877, O11 2.678, H24 2.067, H25 2.059
O11: C10 2.678, H26 1.823

Double bonds: S2=O3, S2=O4

C5 [C@H]: H15, C6, C8 anticlockwise seen from S2

SMILES: CS(=O)(=O)[C@H](CN)CCCO

---

atom  x (bohr)  y (bohr)  z (bohr)
C1    0.949     4.162     -3.762
C2    1.608     1.997     -3.522
C3    2.325     -0.650    -3.190
C4    0.697     -1.952    -1.198
C5    1.086     -1.068    1.487
S6    3.705     0.158     2.502
C7    -1.184    -1.369    3.166
C8    -2.935    0.915     2.864
H9    0.408     6.082     -3.980
H10   4.306     -0.754    -2.637
H11   2.116     -1.638    -4.986
H12   -1.299    -1.748    -1.681
H13   1.093     -3.983    -1.208
H14   -2.198    -3.091    2.644
H15   -0.575    -1.531    5.122
H16   -3.513    1.163     0.904
H17   -4.625    0.679     4.012
H18   -1.964    2.627     3.463

Bonds of each atom but hydrogen, with their lengths:
C1: C2 2.276, H9 2.007
C2: C1 2.276, C3 2.762
C3: C2 2.762, C4 2.883, H10 2.059, H11 2.060
C4: C3 2.883, C5 2.853, H12 2.064, H13 2.069
C5: C4 2.853, S6 3.065, C7 2.839
S6: C5 3.065
C7: C5 2.839, C8 2.894, H14 2.065, H15 2.055
C8: C7 2.894, H16 2.058, H17 2.057, H18 2.057

Double bond: C5=S6
Triple bond: C1#C2

SMILES: C#CCCC(=S)CC